Bond dissociation enthalpies, calculated (gas phase, 298.15 K, some bonds left out, ±2 kJ/mol)

**CC(C)(C)C1CCC(c2ccccc2)C1**

bond: radicals formed | bond dissociation enthalpy (kJ/mol)
C-H: CC(C)(C)C1CCC(c2cc[c]cc2)C1 + hydrogen atom, [H] | 472.2
C-H: CC(C)(C)C1CCC(c2c[c]ccc2)C1 + hydrogen atom, [H] | 470.3
C-H: CC(C)(C)C1CCC(c2[c]cccc2)C1 + hydrogen atom, [H] | 468.1
C-H: [CH2]C(C)(C)C1CCC(c2ccccc2)C1 + hydrogen atom, [H] | 424.4
C-C: CC(C)(C)C1C[CH]CC1 + phenyl radical, [c]1ccccc1 | 415.8
C-H: CC(C)(C)C1C[CH]C(c2ccccc2)C1 + hydrogen atom, [H] | 402.2
C-H: CC(C)(C)C1[CH]CC(c2ccccc2)C1 + hydrogen atom, [H] | 400.6
C-H: CC(C)(C)C1[CH]C(c2ccccc2)CC1 + hydrogen atom, [H] | 400.4
C-H: CC(C)(C)[C]1CCC(c2ccccc2)C1 + hydrogen atom, [H] | 394.5
C-C: methyl radical, [CH3] + C[C](C)C1CCC(c2ccccc2)C1 | 363.3
C-H: CC(C)(C)C1CC[C](c2ccccc2)C1 + hydrogen atom, [H] | 347.4
C-C: tert-butyl radical, C[C](C)C + [CH]1CCC(c2ccccc2)C1 | 343.1

**OOCCCc1ccccc1**

C-H: OOCCCc1cc[c]cc1 + hydrogen atom, [H] | 472.9
C-H: OOCCCc1c[c]ccc1 + hydrogen atom, [H] | 471.1
C-H: OOCCCc1[c]cccc1 + hydrogen atom, [H] | 470.3
C-C: [CH2]CCOO + phenyl radical, [c]1ccccc1 | 433.4
C-H: OOC[CH]Cc1ccccc1 + hydrogen atom, [H] | 413.1
C-H: OOCC[CH]c1ccccc1 + hydrogen atom, [H] | 370.3
O-H: [O]OCCCc1ccccc1 + hydrogen atom, [H] | 357.2
C-C: [CH2]COO + benzyl radical, [CH2]c1ccccc1 | 330.9
C-O: [O]O + [CH2]CCc1ccccc1 | 298.1
O-O: hydroxyl radical, [OH] + [O]CCCc1ccccc1 | 186.1

**O=C(OCCl)c1cccc(Cc2ccccc2)c1**

C-H: O=C(OCCl)c1[c]c(Cc2ccccc2)ccc1 + hydrogen atom, [H] | 477.6
C-H: O=C(OCCl)c1[c]ccc(Cc2ccccc2)c1 + hydrogen atom, [H] | 477.0
C-H: O=C(OCCl)c1cc[c]c(Cc2ccccc2)c1 + hydrogen atom, [H] | 472.6
C-H: O=C(OCCl)c1cccc(Cc2cc[c]cc2)c1 + hydrogen atom, [H] | 472.5
C-H: O=C(OCCl)c1c[c]cc(Cc2ccccc2)c1 + hydrogen atom, [H] | 472.4
C-H: O=C(OCCl)c1cccc(Cc2[c]cccc2)c1 + hydrogen atom, [H] | 471.2
C-H: O=C(OCCl)c1cccc(Cc2c[c]ccc2)c1 + hydrogen atom, [H] | 471.0
C-C: O=[C]OCCl + [c]1cccc(Cc2ccccc2)c1 | 454.7
C-H: O=C(O[CH]Cl)c1cccc(Cc2ccccc2)c1 + hydrogen atom, [H] | 411.1
C-O: O=[C]c1cccc(Cc2ccccc2)c1 + [O]CCl | 404.7
C-C: O=C(OCCl)c1c[c]ccc1 + benzyl radical, [CH2]c1ccccc1 | 382.0
C-C: [CH2]c1cccc(C(=O)OCCl)c1 + phenyl radical, [c]1ccccc1 | 380.8
C-O: [O]C(=O)c1cccc(Cc2ccccc2)c1 + [CH2]Cl | 359.8
C-H: O=C(OCCl)c1cccc([CH]c2ccccc2)c1 + hydrogen atom, [H] | 348.9
C-Cl: [CH2]OC(=O)c1cccc(Cc2ccccc2)c1 + chlorine atom, [Cl] | 343.6

**N#Cc1cnc([N+](=O)[O-])cn1**

C-C: [C]#N + O=[N+]([O-])c1cn[c]cn1 | 517.9
C-H: N#Cc1cnc([N+](=O)[O-])[c]n1 + hydrogen atom, [H] | 462.7
C-H: N#Cc1[c]nc([N+](=O)[O-])cn1 + hydrogen atom, [H] | 462.4
C-N: N#Cc1cn[c]cn1 + O=[N+][O-] | 262.1

**CCc1nnc(SC)o1**

C-C: ethyl radical, [CH2]C + CSc1nn[c]o1 | 481.2
C-H: [CH2]Cc1nnc(SC)o1 + hydrogen atom, [H] | 429.3
C-H: [CH2]Sc1nnc(CC)o1 + hydrogen atom, [H] | 404.2
C-S: CCc1nn[c]o1 + C[S] | 399.3
C-H: C[CH]c1nnc(SC)o1 + hydrogen atom, [H] | 369.5
C-C: methyl radical, [CH3] + [CH2]c1nnc(SC)o1 | 331.6
C-S: CCc1nnc([S])o1 + methyl radical, [CH3] | 294.5

**C#Cc1ncccc1C**

C-C: [C]#C + Cc1[c]nccc1 | 558.0
C-H: [C]#Cc1ncccc1C + hydrogen atom, [H] | 552.1
C-H: C#Cc1nc[c]cc1C + hydrogen atom, [H] | 474.0
C-H: C#Cc1ncc[c]c1C + hydrogen atom, [H] | 469.5
C-H: C#Cc1n[c]ccc1C + hydrogen atom, [H] | 450.3
C-C: C#Cc1[c]cccn1 + methyl radical, [CH3] | 441.1
C-H: C#Cc1ncccc1[CH2] + hydrogen atom, [H] | 376.0

**O=C[SiH2]OCOc1ccccc1**

C-H: O=C[SiH2]OCOc1cc[c]cc1 + hydrogen atom, [H] | 475.9
C-H: O=C[SiH2]OCOc1[c]cccc1 + hydrogen atom, [H] | 474.1
C-H: O=C[SiH2]OCOc1c[c]ccc1 + hydrogen atom, [H] | 472.2
O-Si: O=C[SiH2] + [O]COc1ccccc1 | 469.0
C-O: [O]CO[SiH2]C=O + phenyl radical, [c]1ccccc1 | 419.5
C-H: O=C[SiH2]O[CH]Oc1ccccc1 + hydrogen atom, [H] | 405.0
C-O: [O][SiH2]C=O + [CH2]Oc1ccccc1 | 397.7
Si-H: O=C[SiH]OCOc1ccccc1 + hydrogen atom, [H] | 379.7
C-H: O=[C][SiH2]OCOc1ccccc1 + hydrogen atom, [H] | 332.0
C-Si: formyl radical, [CH]=O + [SiH2]OCOc1ccccc1 | 306.4
C-O: [CH2]O[SiH2]C=O + phenoxy radical, [O]c1ccccc1 | 299.3

**C=CC(NC=CCC#N)C1CO1**

C-H: C=CC(NC=[C]CC#N)C1CO1 + hydrogen atom, [H] | 467.2
C-H: [CH]=CC(NC=CCC#N)C1CO1 + hydrogen atom, [H] | 466.4
C-H: C=[C]C(NC=CCC#N)C1CO1 + hydrogen atom, [H] | 458.8
C-H: C=CC(N[C]=CCC#N)C1CO1 + hydrogen atom, [H] | 446.1
C-H: C=CC(NC=CCC#N)C1[CH]O1 + hydrogen atom, [H] | 438.3
C-H: C=CC(NC=CCC#N)[C]1CO1 + hydrogen atom, [H] | 436.8
C-C: [CH2]C=CNC(C=C)C1CO1 + [C]#N | 434.5
C-N: C=CC([NH])C1CO1 + [CH]=CCC#N | 425.9
C-C: [CH]=CNC(C=C)C1CO1 + [CH2]C#N | 398.1
C-C: vinyl radical, [CH]=C + N#CCC=CN[CH]C1CO1 | 373.3
N-H: C=CC([N]C=CCC#N)C1CO1 + hydrogen atom, [H] | 359.3
C-H: C=C[C](NC=CCC#N)C1CO1 + hydrogen atom, [H] | 324.3
C-H: C=CC(NC=C[CH]C#N)C1CO1 + hydrogen atom, [H] | 322.6
C-C: C=C[CH]NC=CCC#N + [CH]1CO1 | 312.0
C-N: C=C[CH]C1CO1 + N#CCC=C[NH] | 234.4